Effects of one substituent (computed, gas phase, 298.15 K, ±0.5 kcal/mol)

Bond dissociation enthalpy

substituent	molecule	product	bond dissociation enthalpy (kcal/mol)
benzyl	N#Cc1cccc(CCc2ccccc2)c1	N#Cc1c[c]cc(CCc2ccccc2)c1 + [H]	113.2
4-fluorophenyl	N#Cc1cccc(Cc2ccc(F)cc2)c1	N#Cc1c[c]cc(Cc2ccc(F)cc2)c1 + [H]	113.3
hydroxy	N#Cc1cccc(CO)c1	N#Cc1c[c]cc(CO)c1 + [H]	113.3
chloro	N#Cc1cccc(CCl)c1	N#Cc1c[c]cc(CCl)c1 + [H]	113.6
bromo	N#Cc1cccc(CBr)c1	N#Cc1c[c]cc(CBr)c1 + [H]	113.6

Deprotonation enthalpy

substituent	molecule	product	deprotonation enthalpy (kcal/mol)
4-cyanophenyl	N#Cc1ccc(C2CC(=O)NC2=O)cc1	N#Cc1ccc(C2[CH-]C(=O)NC2=O)cc1	346.2
silyl	O=C1CC([SiH3])C(=O)N1	O=C1[CH-]C([SiH3])C(=O)N1	354.3
phenyl	O=C1CC(c2ccccc2)C(=O)N1	O=C1[CH-]C(c2ccccc2)C(=O)N1	354.4
chloromethyl	O=C1CC(CCl)C(=O)N1	O=C1[CH-]C(CCl)C(=O)N1	354.9
2-oxopropyl	CC(=O)CC1CC(=O)NC1=O	CC(=O)CC1[CH-]C(=O)NC1=O	355.8

Proton affinity

substituent	molecule	product	proton affinity (kcal/mol)
ethynyl	C#CC1CCN(CO)C1	C#CC1CC[NH+](CO)C1	227.2
hydroxy	OCN1CCC(O)C1	OC[NH+]1CCC(O)C1	228.2
formyl	O=CC1CCN(CO)C1	O=CC1CC[NH+](CO)C1	229.0
carboxy	O=C(O)C1CCN(CO)C1	O=C(O)C1CC[NH+](CO)C1	230.3
aminomethyl	NCC1CCN(CO)C1	NCC1CC[NH+](CO)C1	238.7